Heats of reaction (computed, isolated molecules, 298.15 K, ±0.8 kcal/mol)

{"reaction": "ClC1CCCC(c2ccccc2)N1 + ClCl (chlorine) → Clc1cccc(C2CCCC(Cl)N2)c1 + Cl (hydrogen chloride)", "heat_of_reaction_kcal_per_mol": -29.6}
{"reaction": "ClC1CCCC(c2ccccc2)N1 + ClCl (chlorine) → ClC1CCC(c2ccccc2)NC1Cl + Cl (hydrogen chloride)", "heat_of_reaction_kcal_per_mol": -25.2}
{"reaction": "ClC1CCCC(c2ccccc2)N1 + O[N+](=O)[O-] (nitric acid) → O=[N+]([O-])c1cccc(C2CCCC(Cl)N2)c1 + O (water)", "heat_of_reaction_kcal_per_mol": -30.7}
{"reaction": "ClC1CCCC(c2ccccc2)N1 → C1=CNC(c2ccccc2)CC1 + Cl (hydrogen chloride)", "heat_of_reaction_kcal_per_mol": 16.5}
{"reaction": "ClC1CCCC(c2ccccc2)N1 + ClCl (chlorine) → ClC1CCC(Cl)C(c2ccccc2)N1 + Cl (hydrogen chloride)", "heat_of_reaction_kcal_per_mol": -25.5}
{"reaction": "ClC1CCCC(c2ccccc2)N1 + O (water) → OC1CCCC(c2ccccc2)N1 + Cl (hydrogen chloride)", "heat_of_reaction_kcal_per_mol": 5.8}
{"reaction": "ClC1CCCC(c2ccccc2)N1 + ClCl (chlorine) → Clc1ccc(C2CCCC(Cl)N2)cc1 + Cl (hydrogen chloride)", "heat_of_reaction_kcal_per_mol": -25.2}
{"reaction": "ClC1CCCC(c2ccccc2)N1 + O[N+](=O)[O-] (nitric acid) → O=[N+]([O-])c1ccccc1C1CCCC(Cl)N1 + O (water)", "heat_of_reaction_kcal_per_mol": -25.9}